Calculated conformers of COC(=O)[C@@H]1[C@H](S)[C@@H](F)SCN1C(N)=O (isolated molecules, atoms numbered as in the SMILES, hydrogens last, from a machine-learned potential, ±0.004 eV)

conformer: shape, relative energy (eV)
1: C1-O2-C3-O4 -1°; O2-C3-C5-C6 -30°; C5-C6-S7-H21 -71°; C11-N12-C13-N14 178°; N12-C13-N14-H25 -29°; hydrogen bond N14-H···O4 1.91 Å, 0.000
2: C1-O2-C3-O4 -3°; O2-C3-C5-C6 -42°; C5-C6-S7-H21 -99°; C11-N12-C13-N14 -174°; N12-C13-N14-H25 46°, 0.055
3: C1-O2-C3-O4 2°; O2-C3-C5-C6 150°; C5-C6-S7-H21 78°; C11-N12-C13-N14 -179°; N12-C13-N14-H25 173°, 0.083
4: C1-O2-C3-O4 1°; O2-C3-C5-C6 41°; C5-C6-S7-H21 -74°; C11-N12-C13-N14 -166°; N12-C13-N14-H25 40°; hydrogen bond N14-H···O4 2.24 Å, 0.102
5: C1-O2-C3-O4 -2°; O2-C3-C5-C6 -38°; C5-C6-S7-H21 164°; C11-N12-C13-N14 -172°; N12-C13-N14-H25 -172°; hydrogen bond N14-H···O4 1.90 Å, 0.134